**Reaction enthalpies from bond strengths (calculated, gas phase, 298.15 K, bond dissociation enthalpies in kcal/mol, ±0.5 kcal/mol)**

C=CC(CF)CCCO + hydrogen peroxide, OO -> C=CC(O)CCCO + OCF; broken C-C in C=CC(CF)CCCO 75.8, O-O in hydrogen peroxide, OO 50.1; formed C-O in C=CC(O)CCCO 81.6, C-O in OCF 103.1; ΔH 125.9 - 184.7 = -58.8 kcal/mol

NCc1ccoc1N + ammonia, N -> hydrazine, NN + NCc1ccoc1; broken N-C in NCc1ccoc1N 113.1, N-H in ammonia, N 107.2; formed N-N in hydrazine, NN 65.4, C-H in NCc1ccoc1 119.8; ΔH 220.3 - 185.2 = 35.1 kcal/mol